# Geometry (computed, gas phase, Å, at the energy minimum)

## C[C@H](CS)OC(=O)C[SiH3], C5H12O2SSi

21
C5H12O2SSi
O 0.0379 -0.4417 0.1035
H 2.6643 0.9036 -1.5060
H -2.5618 1.2295 -0.9793
Si -2.7551 1.4699 0.4624
H 0.9849 0.8025 -2.0568
C 1.6271 0.8502 -1.1779
H 1.0347 -1.7359 -1.9237
H -1.9195 0.4051 2.5139
H 2.7207 -1.6430 -1.4206
C 1.6929 -1.6572 -1.0597
H 2.0356 -0.3195 0.5876
C -1.7650 0.2108 1.4544
O 0.4730 1.0200 1.7618
H 1.3988 1.7534 -0.6170
H -4.1822 1.3195 0.8003
H -2.1281 -0.7852 1.2060
H -2.3049 2.8318 0.7981
C 1.4196 -0.3722 -0.3083
C -0.3031 0.3196 1.1634
H 0.2662 -3.0119 0.2428
S 1.5640 -3.1492 -0.0447

Rotational constants (GHz): 1.878, 0.559, 0.512

## C[C@H](C[N+](=O)[O-])OC(=O)CBr, C5H8BrNO4

19
C5H8BrNO4
O -0.7466 3.2525 0.1403
H -2.9363 -2.2863 0.1090
O -0.7100 -1.9301 -1.1189
H 1.7559 -1.6802 -0.0864
H 2.8381 -0.3185 -0.3849
H 2.0422 -0.4859 1.1908
Br -1.7191 -2.5294 2.2618
C 0.7504 0.1836 -0.3947
C 0.9223 1.6530 -0.1011
O -0.6095 2.2069 -1.7559
H -2.8114 -0.7134 0.9725
O -0.4569 -0.1927 0.2958
C -2.2917 -1.6090 0.6533
N -0.2470 2.4344 -0.6129
C -1.0774 -1.2890 -0.1722
H 1.7959 2.0452 -0.6169
C 1.9217 -0.6255 0.1175
H 0.9812 1.8564 0.9629
H 0.5983 0.0281 -1.4600

Rotational constants (GHz): 1.406, 0.355, 0.338

## C[C@H](C[N+](=O)[O-])OC(=O)CC(F)F, C6H9F2NO4

22
C6H9F2NO4
O -0.0593 -0.0351 0.3608
C -2.2970 -0.1825 -0.5701
H -1.6301 -1.5850 1.7345
H -0.5753 -1.3598 -1.1296
H -1.9474 -2.7478 0.4178
H -2.0916 0.5891 -1.3070
C -1.0219 -0.9262 -0.2386
H 2.3623 2.5191 -1.5880
C -1.2626 -1.9935 0.7990
O 0.7205 -3.0448 0.1965
C 2.1017 2.7115 -0.5507
C 1.7382 1.4735 0.2245
F 1.0566 3.5799 -0.5322
C 0.6906 0.6729 -0.5009
H -2.7123 0.2798 0.3244
N 0.0062 -2.7149 1.1297
O 0.2294 -2.9378 2.3072
H -3.0338 -0.8685 -0.9859
H 2.6245 0.8466 0.3277
H 1.3985 1.7503 1.2194
O 0.5565 0.6440 -1.6952
F 3.1465 3.3292 0.0567

Rotational constants (GHz): 1.402, 0.369, 0.325